Calculated vibrations (gas phase, harmonic):

CC(C)(O[C@H]1CC[C@@H](C(=O)Br)C1)S(N)(=O)=O, C9H16BrNO4S

Vibrational wavenumbers, cm⁻¹: 27, 34, 56, 64, 72, 90, 170, 188, 206, 226, 241, 249, 266, 281, 299, 304, 326, 342, 354, 374, 410, 441, 459, 522, 532, 540, 561, 597, 637, 688, 719, 775, 795, 844, 858, 883, 908, 922, 956, 960, 979, 991, 1017, 1018, 1062, 1084, 1096, 1103, 1164, 1186, 1208, 1217, 1229, 1235, 1246, 1256, 1305, 1320, 1346, 1354, 1359, 1386, 1400, 1412, 1422, 1478, 1487, 1490, 1492, 1508, 1512, 1516, 1594, 1866, 3052, 3054, 3063, 3069, 3075, 3088, 3120, 3132, 3136, 3138, 3142, 3151, 3154, 3160, 3537, 3653
Zero-point energy: 161.9 kcal/mol
Entropy at 298.15 K (vibrations below 60 cm^-1 counted as 60): 560.1 J/(mol K)
Rotational constants (GHz): 0.647, 0.244, 0.210

Cc1ccc(OC(F)(F)F)[nH]1, C6H6F3NO

Vibrational wavenumbers, cm⁻¹: 24, 64, 95, 120, 211, 251, 332, 368, 385, 430, 490, 544, 621, 634, 645, 652, 700, 774, 788, 845, 909, 990, 1001, 1035, 1061, 1068, 1210, 1225, 1258, 1271, 1298, 1306, 1421, 1437, 1484, 1492, 1514, 1571, 1649, 3037, 3096, 3140, 3253, 3276, 3679
Zero-point energy: 75.3 kcal/mol
Entropy at 298.15 K (vibrations below 60 cm^-1 counted as 60): 415.6 J/(mol K)
Rotational constants (GHz): 2.797, 0.634, 0.580

C#C[C@H]1CN([C@](/C=N/O)(Nc2cn[nH]c2)[N+](=O)[O-])CS1, C10H12N6O3S

Vibrational wavenumbers, cm⁻¹: 29, 40, 50, 54, 65, 87, 98, 113, 132, 144, 166, 201, 215, 229, 262, 302, 329, 343, 351, 388, 408, 440, 441, 452, 462, 519, 526, 579, 610, 649, 654, 662, 690, 694, 700, 704, 768, 810, 815, 829, 855, 858, 915, 942, 947, 964, 993, 1017, 1019, 1025, 1071, 1075, 1092, 1157, 1166, 1177, 1215, 1242, 1248, 1268, 1276, 1314, 1320, 1344, 1358, 1381, 1384, 1391, 1413, 1441, 1486, 1509, 1524, 1535, 1621, 1630, 1699, 2178, 3033, 3043, 3078, 3129, 3139, 3142, 3247, 3256, 3462, 3561, 3687, 3832
Zero-point energy: 148.2 kcal/mol
Entropy at 298.15 K (vibrations below 60 cm^-1 counted as 60): 597.3 J/(mol K)
Rotational constants (GHz): 0.368, 0.264, 0.202

C#C[C@H]1CN([C@@](/C=N\O)(Nc2cn[nH]c2)[N+](=O)[O-])CS1, C10H12N6O3S

Vibrational wavenumbers, cm⁻¹: 29, 40, 51, 71, 80, 92, 113, 114, 167, 177, 182, 192, 224, 244, 259, 278, 316, 353, 375, 376, 405, 426, 472, 490, 511, 514, 610, 621, 638, 645, 655, 658, 677, 688, 695, 753, 768, 806, 826, 833, 849, 849, 874, 876, 934, 944, 954, 966, 1017, 1026, 1054, 1082, 1099, 1143, 1165, 1177, 1194, 1240, 1248, 1259, 1315, 1329, 1338, 1341, 1361, 1379, 1383, 1388, 1401, 1419, 1489, 1500, 1522, 1542, 1625, 1632, 1699, 2170, 3032, 3053, 3098, 3145, 3150, 3191, 3246, 3272, 3460, 3557, 3690, 3836
Zero-point energy: 148.6 kcal/mol
Entropy at 298.15 K (vibrations below 60 cm^-1 counted as 60): 585.3 J/(mol K)
Rotational constants (GHz): 0.354, 0.333, 0.234

NC(=O)[C@H]1N(C(=O)O)[C@H](N)CCN1C(F)(F)F, C7H11F3N4O3

Vibrational wavenumbers, cm⁻¹: 31, 50, 77, 84, 113, 131, 163, 178, 216, 231, 252, 280, 320, 339, 353, 356, 408, 436, 444, 476, 491, 541, 553, 591, 599, 618, 651, 657, 678, 724, 746, 786, 830, 846, 877, 898, 904, 980, 1009, 1057, 1095, 1114, 1131, 1143, 1167, 1194, 1210, 1220, 1237, 1283, 1295, 1305, 1333, 1352, 1372, 1393, 1402, 1412, 1438, 1449, 1498, 1500, 1528, 1634, 1670, 1761, 1780, 3070, 3087, 3115, 3119, 3126, 3143, 3511, 3533, 3598, 3698, 3804
Zero-point energy: 134.0 kcal/mol
Entropy at 298.15 K (vibrations below 60 cm^-1 counted as 60): 521.5 J/(mol K)
Rotational constants (GHz): 0.666, 0.405, 0.353

CC(=O)O[C@H](CN)CS(C)(=O)=O, C6H13NO4S

Vibrational wavenumbers, cm⁻¹: 36, 48, 71, 80, 100, 139, 187, 193, 223, 233, 248, 296, 313, 345, 359, 387, 456, 489, 510, 588, 609, 671, 690, 781, 824, 870, 890, 947, 978, 984, 1011, 1028, 1070, 1073, 1095, 1159, 1166, 1179, 1249, 1272, 1326, 1335, 1355, 1366, 1372, 1390, 1411, 1427, 1441, 1456, 1460, 1480, 1488, 1509, 1666, 1808, 3029, 3065, 3066, 3071, 3091, 3112, 3135, 3140, 3170, 3183, 3190, 3520, 3614
Zero-point energy: 128.0 kcal/mol
Entropy at 298.15 K (vibrations below 60 cm^-1 counted as 60): 493.3 J/(mol K)
Rotational constants (GHz): 1.287, 0.542, 0.435